Calculated bonds broken and formed (gas phase, 298.15 K, bond dissociation enthalpies in kJ/mol, machine-learned potential, ±1.8 kJ/mol):

C#CCC(C)C + BrBr → C#CCC(C)Br + CBr: ΔH -25.4 kJ/mol
  broken: C-C in C#CCC(C)C 375.0, Br-Br in BrBr 192.5
  formed: C-Br in C#CCC(C)Br 299.4, C-Br in CBr 293.5

C=CCCC + N → CCN + C=CC: ΔH 36.9 kJ/mol
  broken: C-C in C=CCCC 310.0, N-H in N 448.6
  formed: C-N in CCN 356.1, C-H in C=CC 365.6